# Deprotonation enthalpies, computed (gas phase, 298.15 K, ±0.018 eV)

## CCC=NCC(=O)O

ion formed: atom | deprotonation enthalpy (eV)
CCC=NCC(=O)[O-]: O | 14.844
CCC=N[CH-]C(=O)O: C | 15.272

## [SiH3][SiH2]CS

[SiH3][SiH2]C[S-]: S | 14.836